A relaxed molecule: calculated positions (Å); atoms in the order of the SMILES, hydrogens last

OCSCS:

atom x y z
O1 1.907 0.368 0.322
C2 1.126 -0.793 0.455
S3 -0.473 -0.508 1.240
C4 -1.208 0.539 -0.025
S5 -1.697 -0.458 -1.464
H6 2.039 0.736 1.199
H7 0.967 -1.176 -0.549
H8 1.613 -1.557 1.064
H9 -2.076 1.008 0.429
H10 -0.488 1.297 -0.320
H11 -1.711 0.546 -2.351